Enthalpies of isomers of C11H16OS, calculated (gas phase, 298.15 K, from a machine-learned potential, ±0.01 eV):

isomer: relative enthalpy (eV)
CC(C)(C)/C=C(\O)Cc1cccs1: 0.000
CC(C)(C)/C=C(/O)Cc1cccs1: 0.139